**Enthalpies of isomers (calculated, isolated molecules, 298.15 K, ±0.8 kJ/mol)**

**C10H6F6O**

isomer: ΔH relative to the lowest isomer listed (kJ/mol)
FC(F)(F)c1ccc([C@H]2O[C@@H]2C(F)(F)F)cc1: 0.0
FC(F)(F)c1ccc([C@H]2O[C@H]2C(F)(F)F)cc1: 10.9

**C2H4N4**

[N-]=[N+]=N/C=C\N: 0.0
[N-]=[N+]=N/C=C/N: 13.5

**C5H6ClNO3**

NC(=O)[C@H]1COC(=O)[C@@H]1Cl: 0.0
NC(=O)[C@H]1COC(=O)[C@H]1Cl: 7.8